Relaxed molecules, calculated positions (Å). Atoms in no particular order

atom x y z
H1 0.704 -2.372 -0.730
N2 -1.626 1.302 0.197
H3 2.905 -2.733 0.454
H4 -1.436 -0.115 -1.264
H5 -0.147 -1.040 1.008
H6 -1.699 2.582 1.835
H7 0.637 -0.605 -2.479
H8 3.302 -1.039 0.108
C9 -1.174 1.678 1.531
H10 -0.108 1.893 1.526
O11 0.461 1.771 -1.440
H12 -3.568 1.985 0.529
C13 0.513 0.561 -0.705
H14 2.159 0.046 -1.912
H15 -0.327 2.224 -1.109
H16 2.144 -2.372 -1.728
H17 1.083 0.710 0.219
O18 -0.964 -0.985 0.495
C19 -3.065 1.076 0.202
H20 2.235 -1.373 2.175
C21 -0.915 0.151 -0.341
H22 -3.399 0.839 -0.805
H23 -3.351 0.257 0.872
H24 -1.373 0.895 2.272
O25 1.693 -1.340 1.386
C26 1.599 -1.802 -0.972
C27 1.241 -0.448 -1.582
C28 2.481 -1.746 0.259

Bonds of each atom but hydrogen, with their lengths:
N2: C9 1.458, C19 1.457, C21 1.456
C9: N2 1.458, H6 1.089, H10 1.087, H24 1.096
O11: C13 1.417, H15 0.967
C13: O11 1.417, H17 1.096, C21 1.530, C27 1.522
O18: H5 0.966, C21 1.411
C19: N2 1.457, H12 1.089, H22 1.087, H23 1.096
C21: N2 1.456, H4 1.093, C13 1.530, O18 1.411
O25: H20 0.958, C28 1.434
C26: H1 1.088, H16 1.092, C27 1.528, C28 1.515
C27: H7 1.093, C13 1.522, H14 1.093, C26 1.528
C28: H3 1.092, H8 1.094, O25 1.434, C26 1.515

SMILES: CN(C)[C@H](O)[C@H](O)CCCO

Atoms in the order of the SMILES: C9, N2, C19, C21, O18, C13, O11, C27, C26, C28, O25


atom x y z
C1 -0.357 -2.245 1.501
O2 -0.925 3.367 -0.542
C3 -0.078 0.997 0.186
H4 0.617 2.689 -2.939
N5 -1.272 -2.584 0.569
H6 -1.863 -3.375 0.742
N7 -0.033 -0.256 0.056
H8 1.578 2.481 -1.450
S9 -0.744 2.026 -1.137
H10 1.033 1.039 -2.381
H11 1.475 -1.417 0.872
O12 -0.173 -2.853 2.536
H13 -1.387 -2.022 -0.254
C14 0.794 2.056 -2.074
C15 0.497 -1.031 1.165
H16 0.218 1.575 1.070
H17 0.620 -0.446 2.079

Bonds of each atom but hydrogen, with their lengths:
C1: N5 1.349, O12 1.214, C15 1.522
O2: S9 1.478
C3: N7 1.261, S9 1.804, H16 1.097
N5: C1 1.349, H6 1.002, H13 1.003
N7: C3 1.261, C15 1.453
S9: O2 1.478, C3 1.804, C14 1.801
O12: C1 1.214
C14: H4 1.086, H8 1.088, S9 1.801, H10 1.089
C15: C1 1.522, N7 1.453, H11 1.091, H17 1.092

Double bonds: C1=O12, O2=S9, C3=N7

SMILES: C[S@](=O)/C=N/CC(N)=O

Atoms in the order of the SMILES: C14, S9, O2, C3, N7, C15, C1, N5, O12


atom x y z
H1 0.110 -0.491 5.310
H2 -1.130 0.250 -4.140
O3 1.486 -0.055 2.521
C4 0.552 0.301 4.713
C5 -1.164 0.250 -1.978
C6 -2.150 -0.683 0.912
H7 2.690 0.101 -2.240
H8 1.571 0.494 5.028
H9 1.580 0.141 0.003
O10 0.759 0.178 -5.589
H11 -2.447 -1.433 0.195
C12 0.994 0.170 -0.905
H13 -2.242 0.287 -1.906
C14 0.826 0.176 -3.284
C15 -0.557 0.228 -3.227
O16 2.698 0.102 -4.627
H17 -1.132 1.268 0.965
C18 0.541 -0.079 3.265
N19 1.477 0.151 -4.599
C20 -0.400 0.225 -0.812
H21 -2.933 -0.305 1.550
H22 -0.151 -1.627 1.221
C23 1.617 0.145 -2.145
C24 -1.047 0.280 0.527
H25 -0.053 1.196 4.853
C26 -0.795 -0.810 1.512
O27 -0.698 -0.461 2.876

Bonds of each atom but hydrogen, with their lengths:
O3: C18 1.203
C4: H1 1.086, H8 1.084, C18 1.497, H25 1.089
C5: H13 1.081, C15 1.389, C20 1.394
C6: H11 1.079, H21 1.078, C24 1.514, C26 1.487
O10: N19 1.223
C12: H9 1.081, C20 1.398, C23 1.388
C14: C15 1.385, N19 1.468, C23 1.387
C15: H2 1.078, C5 1.389, C14 1.385
O16: N19 1.222
C18: O3 1.203, C4 1.497, O27 1.354
N19: O10 1.223, C14 1.468, O16 1.222
C20: C5 1.394, C12 1.398, C24 1.488
C23: H7 1.078, C12 1.388, C14 1.387
C24: C6 1.514, H17 1.084, C20 1.488, C26 1.491
C26: C6 1.487, H22 1.080, C24 1.491, O27 1.411
O27: C18 1.354, C26 1.411

Double bonds: O3=C18, O10=N19
Aromatic bonds: C5:C15, C5:C20, C12:C20, C12:C23, C14:C15, C14:C23

SMILES: CC(=O)O[C@H]1C[C@@H]1c1ccc([N+](=O)[O-])cc1

Atoms in the order of the SMILES: C4, C18, O3, O27, C26, C6, C24, C20, C12, C23, C14, N19, O10, O16, C15, C5


atom x y z
H1 -0.866 1.778 -1.468
C2 -0.118 -1.780 -1.433
O3 1.665 0.215 2.257
C4 0.489 -0.511 -0.912
C5 -1.160 1.980 -0.442
H6 -0.013 -2.574 -0.696
H7 -0.430 1.736 1.563
O8 1.272 0.157 -1.545
H9 1.930 -2.041 2.113
O10 1.255 -1.836 1.454
H11 0.348 -2.061 -2.372
H12 0.810 1.940 0.334
C13 1.071 -0.499 1.497
C14 0.042 -0.050 0.485
H15 -1.187 -1.612 -1.583
C16 -0.144 1.458 0.550
H17 -1.311 3.047 -0.318
H18 -0.888 -0.565 0.732
Cl19 -2.768 1.216 -0.216

Bonds of each atom but hydrogen, with their lengths:
C2: C4 1.500, H6 1.088, H11 1.085, H15 1.092
O3: C13 1.200
C4: C2 1.500, O8 1.208, C14 1.538
C5: H1 1.086, C16 1.513, H17 1.085, Cl19 1.795
O8: C4 1.208
O10: H9 0.965, C13 1.350
C13: O3 1.200, O10 1.350, C14 1.511
C14: C4 1.538, C13 1.511, C16 1.521, H18 1.091
C16: C5 1.513, H7 1.089, H12 1.090, C14 1.521
Cl19: C5 1.795

Double bonds: O3=C13, C4=O8

SMILES: CC(=O)[C@H](CCCl)C(=O)O

Atoms in the order of the SMILES: C2, C4, O8, C14, C16, C5, Cl19, C13, O3, O10


atom x y z
H1 -1.390 1.438 -0.424
H2 -2.859 -3.857 -2.176
H3 -0.397 3.777 -0.517
H4 -0.239 1.645 -1.732
O5 0.450 4.034 2.017
H6 0.195 4.009 2.948
C7 -0.008 -0.877 -0.435
O8 1.835 -1.876 0.648
H9 -0.930 -1.016 -0.974
H10 1.184 3.091 -0.188
H11 0.228 -3.880 0.702
C12 0.116 2.938 -0.047
C13 -1.958 -3.717 -1.634
C14 -0.935 -3.565 -1.018
C15 0.471 0.454 -0.139
O16 1.521 0.653 0.485
C17 0.303 -3.390 -0.269
C18 0.698 -1.962 -0.027
H19 2.006 -0.905 0.765
O20 -0.904 2.251 2.025
C21 -0.178 3.001 1.426
C22 -0.340 1.624 -0.644
H23 1.130 -3.874 -0.793

Bonds of each atom but hydrogen, with their lengths:
O5: H6 0.966, C21 1.346
C7: H9 1.077, C15 1.445, C18 1.357
O8: C18 1.325, H19 0.993
C12: H3 1.090, H10 1.088, C21 1.503, C22 1.514
C13: H2 1.061, C14 1.204
C14: C13 1.204, C17 1.457
C15: C7 1.445, O16 1.238, C22 1.511
O16: C15 1.238
C17: H11 1.090, C14 1.457, C18 1.501, H23 1.092
C18: C7 1.357, O8 1.325, C17 1.501
O20: C21 1.203
C21: O5 1.346, C12 1.503, O20 1.203
C22: H1 1.089, H4 1.093, C12 1.514, C15 1.511

Double bonds: C7=C18, C15=O16, O20=C21
Triple bond: C13#C14

SMILES: C#CC/C(O)=C/C(=O)CCC(=O)O

Atoms in the order of the SMILES: C13, C14, C17, C18, O8, C7, C15, O16, C22, C12, C21, O20, O5


atom x y z
H1 -0.761 -1.318 -1.610
C2 -1.636 -0.668 -1.631
H3 0.208 1.981 -0.892
C4 -1.893 -0.095 -0.227
C5 -0.475 1.938 -0.038
H6 -2.489 -1.270 -1.944
H7 3.001 -0.402 2.422
H8 -2.173 -0.928 0.419
C9 0.282 -0.212 0.773
H10 -2.736 0.594 -0.261
H11 -0.002 -1.233 1.006
H12 1.877 1.173 0.684
C13 1.561 0.167 0.921
N14 1.794 -3.209 1.716
N15 -0.770 0.583 0.375
C16 2.637 -0.744 1.451
H17 3.498 -0.750 0.781
C18 -1.421 0.376 -2.631
N19 -1.266 1.225 -3.401
C20 2.186 -2.126 1.607
H21 -0.021 2.476 0.795
H22 -1.400 2.438 -0.312

Bonds of each atom but hydrogen, with their lengths:
C2: H1 1.090, C4 1.538, H6 1.090, C18 1.462
C4: C2 1.538, H8 1.091, H10 1.089, N15 1.443
C5: H3 1.094, N15 1.447, H21 1.091, H22 1.087
C9: H11 1.085, C13 1.342, N15 1.377
C13: C9 1.342, H12 1.081, C16 1.506
N14: C20 1.157
N15: C4 1.443, C5 1.447, C9 1.377
C16: H7 1.092, C13 1.506, H17 1.091, C20 1.462
C18: C2 1.462, N19 1.157
N19: C18 1.157
C20: N14 1.157, C16 1.462

Double bond: C9=C13
Triple bonds: N14#C20, C18#N19

SMILES: CN(/C=C/CC#N)CCC#N

Atoms in the order of the SMILES: C5, N15, C9, C13, C16, C20, N14, C4, C2, C18, N19